# Proton affinities, computed (isolated molecules, 298.15 K, ±0.02 eV)

## CS(=O)(=O)c1ccc(S)cn1

ion formed: atom; proton affinity (eV)
- CS(=O)(=O)c1ccc(S)c[nH+]1: N; 9.298
- CS(=O)(=[OH+])c1ccc(S)cn1: O; 8.734
- CS(=O)(=O)c1ccc([SH2+])cn1: S; 7.592

## C=CCC=CC(=O)CO

- C=CCC=CC(=[OH+])CO: O; 8.968

## N#CCNCC(=O)O

- N#CC[NH2+]CC(=O)O: N; 8.899
- N#CCNCC(O)=[OH+]: O; 8.490
- [NH+]#CCNCC(=O)O: N; 8.189
- N#CCNCC(=O)[OH2+]: O; 7.611

## CS(=O)(=O)Oc1ccc(O)cc1

- CS(=O)(=[OH+])Oc1ccc(O)cc1: O; 8.301
- CS(=O)(=O)[OH+]c1ccc(O)cc1: O; 7.706
- CS(=O)(=O)Oc1ccc([OH2+])cc1: O; 7.618